Geometry and vibrations of C[C@@H](Br)CCl, C3H6BrCl (calculated, isolated molecules, Å, at the energy minimum)

Harmonic vibrations (cm^-1): 109, 191, 246, 254, 298, 401, 628, 757, 881, 924, 1029, 1092, 1155, 1198, 1256, 1306, 1382, 1420, 1486, 1499, 1504, 3048, 3099, 3116, 3131, 3146, 3171
Zero-point energy: 53.9 kcal/mol
Entropy at 298.15 K (vibrations below 60 cm^-1 counted as 60): 343.8 J/(mol K)
Rotational constants (GHz): 6.477, 0.979, 0.877

11
C[C@@H](Br)CCl
C -0.478 -0.510 -1.104
H -1.317 0.520 0.602
C -0.456 -0.091 0.347
H 0.815 0.818 1.838
H 0.371 -1.155 -1.328
Br -0.616 -1.675 1.489
C 0.819 0.600 0.775
Cl 0.985 2.166 -0.074
H 1.691 0.001 0.525
H -0.421 0.375 -1.737
H -1.393 -1.049 -1.334